## Bonds broken and formed (computed, isolated molecules, 298.15 K, bond dissociation enthalpies in kcal/mol, machine-learned potential, ±0.5 kcal/mol)

CC(=O)CSC[N+](=O)[O-] + methane, C → 2-butanone, CCC(C)=O + O=[N+]([O-])CS; broken C-S in CC(=O)CSC[N+](=O)[O-] 70.3, C-H in methane, C 104.7; formed C-C in 2-butanone, CCC(C)=O 84.6, S-H in O=[N+]([O-])CS 88.1; ΔH 175.0 - 172.7 = 2.3 kcal/mol